## Conformers, computed (isolated molecules, atoms numbered as in the SMILES, hydrogens last, ±0.1 kcal/mol)

### C=C[C@@H](CCO)OC/C=C\[S@](C)=O

{"conformer": "1", "shape": "C1-C2-C3-C4 126°; C2-C3-C4-C5 -170°; C3-C4-C5-O6 66°; C4-C5-O6-H22 64°; C2-C3-O7-C8 86°", "relative_energy_kcal_per_mol": 0.00}
{"conformer": "2", "shape": "C1-C2-C3-C4 -122°; C2-C3-C4-C5 66°; C3-C4-C5-O6 157°; C4-C5-O6-H22 -62°; C2-C3-O7-C8 166°; hydrogen bond O6-H···O13 1.97 Å", "relative_energy_kcal_per_mol": 0.53}
{"conformer": "3", "shape": "C1-C2-C3-C4 0°; C2-C3-C4-C5 -177°; C3-C4-C5-O6 -69°; C4-C5-O6-H22 54°; C2-C3-O7-C8 -55°; hydrogen bond O6-H···O7 1.99 Å", "relative_energy_kcal_per_mol": 1.02}
{"conformer": "4", "shape": "C1-C2-C3-C4 117°; C2-C3-C4-C5 64°; C3-C4-C5-O6 71°; C4-C5-O6-H22 -45°; C2-C3-O7-C8 69°; hydrogen bond O6-H···O7 1.97 Å", "relative_energy_kcal_per_mol": 1.33}
{"conformer": "5", "shape": "C1-C2-C3-C4 107°; C2-C3-C4-C5 59°; C3-C4-C5-O6 65°; C4-C5-O6-H22 -44°; C2-C3-O7-C8 158°; hydrogen bond O6-H···O7 1.99 Å", "relative_energy_kcal_per_mol": 2.23}

### CCO[C@@]1([C@@H](CF)NN[C@@H]2CCCN2)CNCCCOC1

{"conformer": "1", "shape": "C1-C2-O3-C4 175°; C2-O3-C4-C5 165°; O3-C4-C5-C6 -78°; C4-C5-C6-F7 68°; C4-C5-N8-N9 177°", "relative_energy_kcal_per_mol": 0.00}
{"conformer": "2", "shape": "C1-C2-O3-C4 -165°; C2-O3-C4-C5 176°; O3-C4-C5-C6 63°; C4-C5-C6-F7 -166°; C4-C5-N8-N9 160°", "relative_energy_kcal_per_mol": 0.99}
{"conformer": "3", "shape": "C1-C2-O3-C4 -176°; C2-O3-C4-C5 172°; O3-C4-C5-C6 -65°; C4-C5-C6-F7 76°; C4-C5-N8-N9 165°", "relative_energy_kcal_per_mol": 1.46}
{"conformer": "4", "shape": "C1-C2-O3-C4 175°; C2-O3-C4-C5 165°; O3-C4-C5-C6 -67°; C4-C5-C6-F7 -78°; C4-C5-N8-N9 173°", "relative_energy_kcal_per_mol": 1.55}
{"conformer": "5", "shape": "C1-C2-O3-C4 -176°; C2-O3-C4-C5 -96°; O3-C4-C5-C6 -66°; C4-C5-C6-F7 -79°; C4-C5-N8-N9 163°; hydrogen bond N16-H···O20 2.20 Å", "relative_energy_kcal_per_mol": 5.29}

### CCO[C@@]1([C@@H](CF)NN[C@H]2CCCN2)CNCCCOC1

{"conformer": "1", "shape": "C1-C2-O3-C4 179°; C2-O3-C4-C5 -61°; O3-C4-C5-C6 179°; C4-C5-C6-F7 -88°; C4-C5-N8-N9 161°; hydrogen bond N8-H···N14 2.28 Å", "relative_energy_kcal_per_mol": 0.00}
{"conformer": "2", "shape": "C1-C2-O3-C4 -110°; C2-O3-C4-C5 -95°; O3-C4-C5-C6 45°; C4-C5-C6-F7 70°; C4-C5-N8-N9 167°", "relative_energy_kcal_per_mol": 3.03}
{"conformer": "3", "shape": "C1-C2-O3-C4 -159°; C2-O3-C4-C5 -176°; O3-C4-C5-C6 157°; C4-C5-C6-F7 57°; C4-C5-N8-N9 60°; hydrogen bond N9-H···O3 2.00 Å", "relative_energy_kcal_per_mol": 4.24}
{"conformer": "4", "shape": "C1-C2-O3-C4 -164°; C2-O3-C4-C5 -66°; O3-C4-C5-C6 -54°; C4-C5-C6-F7 -77°; C4-C5-N8-N9 156°", "relative_energy_kcal_per_mol": 4.41}
{"conformer": "5", "shape": "C1-C2-O3-C4 175°; C2-O3-C4-C5 166°; O3-C4-C5-C6 165°; C4-C5-C6-F7 -177°; C4-C5-N8-N9 78°; hydrogen bond N9-H···O3 2.12 Å", "relative_energy_kcal_per_mol": 5.57}